Computed positions (Å), displacements from the relaxed shape (Å), forces (eV/Å, ±0.009) and work on the way back, half of force times distance (eV), a distorted molecule. Atoms in the order of the SMILES, hydrogens last

**CC(=O)NCO**

atom x y z dx dy dz Fx Fy Fz work
C1 2.01 0.34 -0.07 0.00 0.00 0.00 0.01 0.01 -0.04 0.00
C2 0.64 -0.19 0.28 0.00 0.00 0.00 -0.35 -0.10 0.03 0.00
O3 0.48 -1.26 0.84 0.00 0.00 0.00 0.02 -0.03 0.05 0.00
N4 -0.42 0.59 -0.07 0.00 0.00 0.00 -0.93 0.56 -0.27 0.00
C5 -1.81 0.12 0.10 -0.06 0.06 -0.02 4.29 -4.72 2.12 0.29
O6 -2.01 -1.08 -0.66 0.00 0.00 0.00 -0.60 0.80 -0.20 0.00
H7 2.48 -0.34 -0.77 0.00 0.00 0.00 -0.01 0.01 0.01 0.00
H8 2.61 0.34 0.84 0.00 0.00 0.00 -0.01 0.00 0.01 0.00
H9 1.98 1.34 -0.49 0.00 0.00 0.00 0.00 0.00 0.00 0.00
H10 -0.27 1.33 -0.73 0.00 0.00 0.00 0.19 0.06 -0.01 0.00
H11 -1.86 -0.17 1.18 0.00 0.00 0.00 -0.32 0.56 -0.83 0.00
H12 -2.46 0.82 -0.17 0.00 0.00 0.00 -2.36 2.52 -1.12 0.00
H13 -1.44 -1.77 -0.30 0.00 0.00 0.00 0.08 0.34 0.25 0.00

Sum of the work: 0.29 eV. Energy above the relaxed shape: 0.28 eV